Bond dissociation enthalpy by substituent (calculated, gas phase, 298.15 K, ±0.5 kcal/mol)

substituent	molecule	product	bond dissociation enthalpy (kcal/mol)
fluoro	CS(=O)(=O)N1CCOC(F)C1	CS(=O)(=O)N1C[CH]OC(F)C1 + [H]	98.1
acetamido	CC(=O)NC1CN(S(C)(=O)=O)CCO1	CC(=O)NC1CN(S(C)(=O)=O)C[CH]O1 + [H]	98.4
carbamoyl	CS(=O)(=O)N1CCOC(C(N)=O)C1	CS(=O)(=O)N1C[CH]OC(C(N)=O)C1 + [H]	98.7
acetyl	CC(=O)C1CN(S(C)(=O)=O)CCO1	CC(=O)C1CN(S(C)(=O)=O)C[CH]O1 + [H]	98.4
methoxycarbonyl	COC(=O)C1CN(S(C)(=O)=O)CCO1	COC(=O)C1CN(S(C)(=O)=O)C[CH]O1 + [H]	98.5
methyl	CC1CN(S(C)(=O)=O)CCO1	CC1CN(S(C)(=O)=O)C[CH]O1 + [H]	99.5
amino	CS(=O)(=O)N1CCOC(N)C1	CS(=O)(=O)N1C[CH]OC(N)C1 + [H]	97.7
bromo	CS(=O)(=O)N1CCOC(Br)C1	CS(=O)(=O)N1C[CH]OC(Br)C1 + [H]	97.7